## Geometry (computed, isolated molecules, Å, at the energy minimum)

17
C5H8F3N
H 0.965 0.440 -1.790
C -0.188 -2.035 0.032
C 1.590 1.827 -0.340
C 0.766 0.890 -0.826
H -1.659 0.500 1.417
H -0.784 2.001 1.077
F 1.115 -2.059 -0.256
H 2.432 2.141 -0.935
N -0.395 0.431 -0.227
F -0.720 -3.186 -0.398
C -0.891 -0.855 -0.616
H 0.056 0.637 1.834
H -0.783 -0.981 -1.693
H 1.450 2.289 0.624
F -0.301 -2.014 1.365
C -0.706 0.914 1.100
H -1.948 -0.942 -0.367
SMILES: C=CN(C)CC(F)(F)F